Bond dissociation enthalpies, calculated (gas phase, 298.15 K, machine-learned potential, ±0.5 kcal/mol)

C=C(COC=CCC)S(C)(=O)=O:

| bond | radicals formed | bond dissociation enthalpy (kcal/mol) |
| --- | --- | --- |
| C-C | C=[C]S(C)(=O)=O + [CH2]OC=CCC | 100.5 |
| C-O | [CH2]C(=C)S(C)(=O)=O + CCC=C[O] | 48.6 |
| C-O | C=C(C[O])S(C)(=O)=O + [CH]=CCC | 100.9 |
| C-C | [CH]=COCC(=C)S(C)(=O)=O + [CH2]C (ethyl radical) | 100.9 |
| C-C | [CH2]C=COCC(=C)S(C)(=O)=O + [CH3] (methyl radical) | 74.0 |
| C-S | C=[C]COC=CCC + C[S](=O)=O | 80.4 |
| C-S | C=C(COC=CCC)[S](=O)=O + [CH3] (methyl radical) | 72.7 |
| C-H | [CH]=C(COC=CCC)S(C)(=O)=O + [H] (hydrogen atom) | 111.3 |
| C-H | C=C([CH]OC=CCC)S(C)(=O)=O + [H] (hydrogen atom) | 82.4 |
| C-H | C=C(CO[C]=CCC)S(C)(=O)=O + [H] (hydrogen atom) | 109.3 |
| C-H | C=C(COC=[C]CC)S(C)(=O)=O + [H] (hydrogen atom) | 109.4 |
| C-H | C=C(COC=C[CH]C)S(C)(=O)=O + [H] (hydrogen atom) | 84.7 |
| C-H | [CH2]CC=COCC(=C)S(C)(=O)=O + [H] (hydrogen atom) | 101.6 |
| C-H | [CH2]S(=O)(=O)C(=C)COC=CCC + [H] (hydrogen atom) | 104.4 |

C#CCCC(C#N)SC:

| bond | radicals formed | bond dissociation enthalpy (kcal/mol) |
| --- | --- | --- |
| C-C | [C]#C + [CH2]CC(C#N)SC | 125.6 |
| C-C | C#C[CH2] + [CH2]C(C#N)SC | 79.4 |
| C-C | C#CC[CH2] + CS[CH]C#N | 75.0 |
| C-C | C#CCC[CH]SC + [C]#N | 111.8 |
| C-S | C#CCC[CH]C#N + C[S] | 64.2 |
| C-S | C#CCCC([S])C#N + [CH3] (methyl radical) | 76.2 |
| C-H | [C]#CCCC(C#N)SC + [H] (hydrogen atom) | 133.4 |
| C-H | C#C[CH]CC(C#N)SC + [H] (hydrogen atom) | 90.1 |
| C-H | C#CC[CH]C(C#N)SC + [H] (hydrogen atom) | 101.3 |
| C-H | C#CCC[C](C#N)SC + [H] (hydrogen atom) | 83.8 |
| C-H | C#CCCC(C#N)S[CH2] + [H] (hydrogen atom) | 95.4 |

CC(C)(C)c1cccc(OCN)c1:

| bond | radicals formed | bond dissociation enthalpy (kcal/mol) |
| --- | --- | --- |
| C-C | [CH3] (methyl radical) + C[C](C)c1cccc(OCN)c1 | 76.4 |
| C-C | C[C](C)C (tert-butyl radical) + NCOc1c[c]ccc1 | 98.2 |
| C-O | CC(C)(C)c1c[c]ccc1 + NC[O] | 101.1 |
| C-O | CC(C)(C)c1cccc([O])c1 + [CH2]N | 64.4 |
| C-N | [CH2]Oc1cccc(C(C)(C)C)c1 + [NH2] (amino radical) | 89.1 |
| C-H | [CH2]C(C)(C)c1cccc(OCN)c1 + [H] (hydrogen atom) | 102.3 |
| C-H | CC(C)(C)c1[c]ccc(OCN)c1 + [H] (hydrogen atom) | 112.3 |
| C-H | CC(C)(C)c1c[c]cc(OCN)c1 + [H] (hydrogen atom) | 112.1 |
| C-H | CC(C)(C)c1cc[c]c(OCN)c1 + [H] (hydrogen atom) | 112.0 |
| C-H | CC(C)(C)c1cccc(O[CH]N)c1 + [H] (hydrogen atom) | 96.2 |
| N-H | CC(C)(C)c1cccc(OC[NH])c1 + [H] (hydrogen atom) | 102.7 |
| C-H | CC(C)(C)c1[c]c(OCN)ccc1 + [H] (hydrogen atom) | 110.3 |